Computed proton affinities (gas phase, 298.15 K, ±0.02 eV)

CC(=O)OCOC(=O)CC(C)C

| ion formed | atom | proton affinity (eV) |
| --- | --- | --- |
| CC(=O)OCOC(=[OH+])CC(C)C | O | 9.003 |
| CC(=[OH+])OCOC(=O)CC(C)C | O | 8.973 |

CC(=O)CC=NC(=O)Cc1ccncc1

| ion formed | atom | proton affinity (eV) |
| --- | --- | --- |
| CC(=O)CC=NC(=O)Cc1cc[nH+]cc1 | N | 10.030 |
| CC(=O)CC=[NH+]C(=O)Cc1ccncc1 | N | 9.489 |
| CC(=O)CC=NC(=[OH+])Cc1ccncc1 | O | 9.193 |

CC(C)CC(C(=O)NCBr)[N+](=O)[O-]

| ion formed | atom | proton affinity (eV) |
| --- | --- | --- |
| CC(C)CC(C(=[OH+])NCBr)[N+](=O)[O-] | O | 8.796 |

CCC(C)(C)c1ccc(C#N)cc1

| ion formed | atom | proton affinity (eV) |
| --- | --- | --- |
| CCC(C)(C)c1ccc(C#[NH+])cc1 | N | 8.607 |

COC(CC1CCC1)=NC[N+](=O)[O-]

| ion formed | atom | proton affinity (eV) |
| --- | --- | --- |
| COC(CC1CCC1)=[NH+]C[N+](=O)[O-] | N | 9.654 |

CC(=O)NCOC(=O)CCl

| ion formed | atom | proton affinity (eV) |
| --- | --- | --- |
| CC(=[OH+])NCOC(=O)CCl | O | 9.188 |

CCCNC(=O)CP(=O)(O)O

| ion formed | atom | proton affinity (eV) |
| --- | --- | --- |
| CCCNC(=[OH+])CP(=O)(O)O | O | 9.461 |
| CCCNC(=O)CP(O)(O)=[OH+] | O | 9.229 |